Calculated bonds broken and formed (gas phase, 298.15 K, bond dissociation enthalpies in kcal/mol, machine-learned potential, ±0.6 kcal/mol)

N#CCCC(O)(O)c1ccc(N)cc1 + BrBr → Nc1ccc(Br)cc1 + N#CCCC(O)(O)Br: ΔH -2.8 kcal/mol
  broken: C-C in N#CCCC(O)(O)c1ccc(N)cc1 102.9, Br-Br in BrBr 46.0
  formed: C-Br in Nc1ccc(Br)cc1 83.0, C-Br in N#CCCC(O)(O)Br 68.7